# Enthalpies of isomers (calculated, isolated molecules, 298.15 K)

## C11H14N6OS (±1.2 kJ/mol)

isomer	relative enthalpy (kJ/mol)
O=C(c1ccsn1)[C@H]1CCC[C@H](Nc2nc[nH]n2)N1	17
O=C(c1ccsn1)[C@H]1CCC[C@@H](Nc2nc[nH]n2)N1	0

## C12H16N6O4 (±4 kJ/mol)

isomer	relative enthalpy (kJ/mol)
COC(=O)c1cnc(NOCCn2cc(NO)cn2)c(C)n1	271
Cc1cncc(COCN(C)c2nnc(OC[N+](=O)[O-])[nH]2)c1	267
NNc1cc(N(/C=N\O)C(=O)C2CCCC2)nnc1C(=O)O	103
COc1cc(OCc2nc(CO)nn2CCC(N)=O)cnn1	0